# Computed isomers (gas phase, 298.15 K)

## C9H11NO3S (±3 kJ/mol)

{"isomer": "CS(=O)(=O)c1cccc(CC(N)=O)c1", "relative_enthalpy_kj_per_mol": 0.0}
{"isomer": "CC(=O)Nc1ccc(S(C)(=O)=O)cc1", "relative_enthalpy_kj_per_mol": 10.5}
{"isomer": "Cc1ccc(N(C(=O)O)[S@](C)=O)cc1", "relative_enthalpy_kj_per_mol": 33.2}
{"isomer": "CNS(=O)(=O)c1cccc(C(C)=O)c1", "relative_enthalpy_kj_per_mol": 60.4}
{"isomer": "Cc1cc(C=O)cc(C)c1S(N)(=O)=O", "relative_enthalpy_kj_per_mol": 63.6}
{"isomer": "O=[N+]([O-])c1ccc(C[C@H](S)CO)cc1", "relative_enthalpy_kj_per_mol": 290.3}

## C8H12BN3O3S (±1.1 kJ/mol)

{"isomer": "C=C(/C=N\\O)c1nc(SC)n(C)c1B(O)O", "relative_enthalpy_kj_per_mol": 0.0}
{"isomer": "C=C(/C=N/O)c1nc(SC)n(C)c1B(O)O", "relative_enthalpy_kj_per_mol": 10.2}